A relaxed molecule, calculated positions (bohr). Atoms in the order of the SMILES, hydrogens last

**CO[C@@H](c1ccccc1)N(C)C**

{"atoms": ["C", "O", "C", "C", "C", "C", "C", "C", "C", "N", "C", "C", "H", "H", "H", "H", "H", "H", "H", "H", "H", "H", "H", "H", "H", "H", "H"],
 "positions": [[4.231, -1.726, 2.434], [2.193, -0.021, 2.66], [1.359, 0.915, 0.279], [-0.302, -0.979, -1.083], [-0.796, -0.63, -3.646], [-2.338, -2.309, -4.946], [-3.401, -4.361, -3.69], [-2.915, -4.718, -1.136], [-1.369, -3.032, 0.164], [0.095, 3.293, 0.578], [1.79, 5.242, 1.514], [-2.187, 3.158, 2.108], [3.714, -3.401, 1.342], [5.854, -0.82, 1.528], [4.755, -2.299, 4.335], [3.037, 1.277, -0.886], [0.018, 0.979, -4.61], [-2.713, -2.019, -6.934], [-4.6, -5.672, -4.699], [-3.738, -6.307, -0.148], [-0.993, -3.291, 2.156], [3.471, 5.318, 0.329], [2.38, 4.916, 3.472], [0.838, 7.064, 1.408], [-3.123, 4.99, 2.047], [-3.468, 1.749, 1.337], [-1.789, 2.689, 4.085]]}